Relaxed molecules: calculated positions (Å); atoms in the order of the SMILES, hydrogens last

## C=C[C@H](CN)OC(=O)CCC#N

Double bonds: C1=C2, C7=O8
Triple bond: C11#N12

24
C=C[C@H](CN)OC(=O)CCC#N
C 2.014 -2.781 -1.593
C 1.824 -2.002 -0.531
C 1.234 -0.635 -0.617
C 2.248 0.442 -0.262
N 1.608 1.748 -0.171
O 0.154 -0.571 0.340
C -0.904 0.172 -0.007
O -1.088 0.651 -1.097
C -1.849 0.312 1.156
C -3.084 1.110 0.757
C -3.995 1.274 1.889
N -4.701 1.394 2.796
H 1.710 -2.464 -2.582
H 2.474 -3.754 -1.502
H 2.123 -2.332 0.457
H 0.822 -0.455 -1.610
H 2.675 0.205 0.715
H 3.055 0.379 -1.000
H 1.234 2.028 -1.068
H 2.277 2.449 0.114
H -1.308 0.805 1.964
H -2.116 -0.680 1.515
H -3.614 0.614 -0.054
H -2.794 2.093 0.391

## CC(C)(C)[C@H](O)[C@H](O)CBr

25
CC(C)(C)[C@H](O)[C@H](O)CBr
C -1.024 -0.721 1.450
C -0.944 -0.431 -0.048
C -0.399 -1.649 -0.794
C -2.355 -0.152 -0.572
C -0.121 0.844 -0.292
O 0.109 0.973 -1.683
C 1.201 1.031 0.465
O 1.628 2.322 0.053
C 2.247 -0.017 0.150
Br 3.956 0.471 0.966
H -0.061 -1.027 1.862
H -1.729 -1.532 1.629
H -1.370 0.153 2.005
H 0.562 -1.986 -0.412
H -1.100 -2.477 -0.682
H -0.289 -1.434 -1.854
H -2.329 0.097 -1.631
H -2.814 0.678 -0.033
H -2.986 -1.032 -0.439
H -0.738 1.684 0.055
H 0.606 1.789 -1.796
H 1.003 1.030 1.541
H 2.516 2.466 0.395
H 2.002 -0.980 0.578
H 2.431 -0.100 -0.916

## O=C[C@H](S)/C=C\C1CCC1

Double bonds: O1=C2, C5=C6

22
O=C[C@H](S)/C=C\C1CCC1
O 1.522 0.240 3.833
C 1.451 -0.685 3.065
C 0.394 -0.803 1.994
S -0.716 -2.161 2.518
C 1.002 -1.198 0.687
C 0.704 -0.670 -0.505
C -0.292 0.386 -0.812
C 0.173 1.609 -1.646
C -1.185 1.575 -2.378
C -1.324 0.102 -1.937
H 2.154 -1.536 3.116
H -0.164 0.127 1.940
H -1.006 -1.655 3.724
H 1.739 -1.991 0.738
H 1.239 -1.059 -1.367
H -0.815 0.727 0.081
H 0.453 2.509 -1.104
H 0.988 1.324 -2.312
H -1.196 1.791 -3.443
H -1.918 2.206 -1.878
H -0.898 -0.574 -2.678
H -2.303 -0.265 -1.638

## CCCC(=C=O)[S@](C)=O

Double bonds: C4=C5, C5=O6, S7=O9

19
CCCC(=C=O)[S@](C)=O
C -0.419 1.966 -1.298
C 0.319 0.749 -1.831
C -0.300 -0.572 -1.371
C -0.311 -0.738 0.131
C -1.388 -0.711 0.882
O -2.310 -0.730 1.589
S 1.263 -0.798 0.966
C 0.712 -1.430 2.558
O 1.753 0.572 1.218
H 0.007 2.884 -1.698
H -0.350 2.015 -0.212
H -1.475 1.938 -1.575
H 1.362 0.790 -1.514
H 0.318 0.755 -2.922
H 0.251 -1.410 -1.802
H -1.326 -0.644 -1.736
H 1.612 -1.495 3.162
H 0.018 -0.727 3.015
H 0.263 -2.414 2.437